# Computed reaction enthalpies from bond strengths (isolated molecules, 298.15 K, bond dissociation enthalpies in kcal/mol, ±0.5 kcal/mol)

N#Cc1cc(N)on1 + ammonia, N → Nc1cc(N)on1 + hydrogen cyanide, C#N
Broken: C-C in N#Cc1cc(N)on1 132.8, N-H in ammonia, N 107.2
Formed: C-N in Nc1cc(N)on1 109.3, C-H in hydrogen cyanide, C#N 126.3
ΔH = 240.0 - 235.6 = 4.4 kcal/mol

OCCOCC1CC1 + hydrogen bromide, Br → OCCBr + hydroxymethylcyclopropane, OCC1CC1
Broken: C-O in OCCOCC1CC1 87.1, Br-H in hydrogen bromide, Br 87.2
Formed: C-Br in OCCBr 72.4, O-H in hydroxymethylcyclopropane, OCC1CC1 105.0
ΔH = 174.3 - 177.4 = -3.1 kcal/mol